# Computed enthalpies of isomers (gas phase, 298.15 K, machine-learned potential, ±0.3 kcal/mol)

## C11H16N4O4S

isomer: ΔH relative to the lowest isomer listed (kcal/mol)
O=[N+]([O-])c1cc(S(=O)(=O)N[C@H]2CC[C@H]3CCC[C@H]32)n[nH]1: 0.2
O=[N+]([O-])c1cc(S(=O)(=O)N[C@H]2CC[C@@H]3CCC[C@@H]32)n[nH]1: 0.0
O=[N+]([O-])c1cc(S(=O)(=O)N[C@H]2CC[C@H]3CCC[C@@H]32)n[nH]1: 8.1
O=[N+]([O-])c1cc(S(=O)(=O)N[C@H]2CC[C@@H]3CCC[C@H]32)n[nH]1: 9.2

## C15H21N

Cc1ccc(CN(C)/C=C/C2CCC2)cc1: 0.0
Cc1ccc(CN(C)/C=C\C2CCC2)cc1: 3.4

## C7H11NO

C=CCC/N=C\C(C)=O: 6.3
C=CCC/N=C/C(C)=O: 0.0